Conformers (computed, gas phase, atoms numbered as in the SMILES, hydrogens last, ±0.1 kcal/mol)

OC[C@@H]1C[C@@H](O)CC[C@](O)(/C=N\O)C1

conformer  shape                                                                                                                               relative energy (kcal/mol)
1          H15-O1-C2-C3 -177°; O1-C2-C3-C4 -57°; C4-C5-O6-H22 -59°; C8-C9-O10-H27 44°; C8-C9-C11-N12 -66°; hydrogen bond O10-H···O6 1.91 Å     0.00
2          H15-O1-C2-C3 64°; O1-C2-C3-C4 -178°; C4-C5-O6-H22 170°; C8-C9-O10-H27 -165°; C8-C9-C11-N12 161°; hydrogen bond O10-H···O13 1.93 Å   0.37
3          H15-O1-C2-C3 -60°; O1-C2-C3-C4 -58°; C4-C5-O6-H22 -177°; C8-C9-O10-H27 -65°; C8-C9-C11-N12 71°; hydrogen bond O10-H···O13 1.99 Å    0.86
4          H15-O1-C2-C3 -178°; O1-C2-C3-C4 -169°; C4-C5-O6-H22 69°; C8-C9-O10-H27 170°; C8-C9-C11-N12 -67°; hydrogen bond O6-H···O10 1.96 Å    0.87
5          H15-O1-C2-C3 -180°; O1-C2-C3-C4 -177°; C4-C5-O6-H22 78°; C8-C9-O10-H27 -167°; C8-C9-C11-N12 161°; hydrogen bond O10-H···O13 1.95 Å  1.06

OC[C@@H]1C[C@H](O)CC[C@@](O)(/C=N\O)C1

conformer  shape                                                                                                                                                                                           relative energy (kcal/mol)
1          H15-O1-C2-C3 73°; O1-C2-C3-C4 66°; C4-C5-O6-H22 -48°; C8-C9-O10-H27 68°; C8-C9-C11-N12 -71°; hydrogen bond O1-H···O10 1.84 Å; hydrogen bond O6-H···O1 1.82 Å; hydrogen bond O10-H···O13 1.91 Å  0.00
2          H15-O1-C2-C3 -52°; O1-C2-C3-C4 69°; C4-C5-O6-H22 77°; C8-C9-O10-H27 -59°; C8-C9-C11-N12 57°; hydrogen bond O1-H···O6 1.78 Å; hydrogen bond O10-H···O1 1.78 Å                                    1.21
3          H15-O1-C2-C3 178°; O1-C2-C3-C4 -62°; C4-C5-O6-H22 48°; C8-C9-O10-H27 68°; C8-C9-C11-N12 -72°; hydrogen bond O10-H···O13 1.99 Å                                                                  3.91
4          H15-O1-C2-C3 79°; O1-C2-C3-C4 -46°; C4-C5-O6-H22 173°; C8-C9-O10-H27 165°; C8-C9-C11-N12 -160°; hydrogen bond O1-H···O6 2.17 Å; hydrogen bond O10-H···O13 1.94 Å                                4.42
5          H15-O1-C2-C3 -179°; O1-C2-C3-C4 -178°; C4-C5-O6-H22 -67°; C8-C9-O10-H27 69°; C8-C9-C11-N12 -72°; hydrogen bond O10-H···O13 1.94 Å                                                               4.57

OC[C@@H]1C[C@@H](OC2CCCC2)[C@H]2CCCC[C@]12Oc1ccccn1

conformer  shape                                                                                                                                                         relative energy (kcal/mol)
1          H25-O1-C2-C3 -178°; O1-C2-C3-C4 56°; C4-C5-O6-C7 -80°; C5-O6-C7-C8 -76°; C16-C17-O18-C19 -66°; C5 on C12 equatorial; O18 on C17 axial; C3 on C17 equatorial   0.00
2          H25-O1-C2-C3 -175°; O1-C2-C3-C4 56°; C4-C5-O6-C7 -93°; C5-O6-C7-C8 73°; C16-C17-O18-C19 -66°; C5 on C12 equatorial; O18 on C17 axial; C3 on C17 equatorial    0.15
3          H25-O1-C2-C3 -175°; O1-C2-C3-C4 57°; C4-C5-O6-C7 -86°; C5-O6-C7-C8 84°; C16-C17-O18-C19 -66°; C5 on C12 equatorial; O18 on C17 axial; C3 on C17 equatorial    0.52
4          H25-O1-C2-C3 -3°; O1-C2-C3-C4 -172°; C4-C5-O6-C7 -96°; C5-O6-C7-C8 71°; C16-C17-O18-C19 -70°; hydrogen bond O1-H···N24 1.89 Å                                 1.61
5          H25-O1-C2-C3 176°; O1-C2-C3-C4 -171°; C4-C5-O6-C7 -102°; C5-O6-C7-C8 57°; C16-C17-O18-C19 -64°; C5 on C12 equatorial; O18 on C17 axial; C3 on C17 equatorial  4.24

OC[C@@H]1C[C@H](OC2CCCC2)[C@@H]2CCCC[C@@]12Oc1ccccn1

conformer  shape                                                                                                                                                                                         relative energy (kcal/mol)
1          H25-O1-C2-C3 -78°; O1-C2-C3-C4 -177°; C4-C5-O6-C7 75°; C5-O6-C7-C8 -170°; C16-C17-O18-C19 45°; C5 on C12 equatorial; O18 on C17 axial; C3 on C17 equatorial; hydrogen bond O1-H···N24 1.95 Å  0.00
2          H25-O1-C2-C3 -78°; O1-C2-C3-C4 -177°; C4-C5-O6-C7 95°; C5-O6-C7-C8 71°; C16-C17-O18-C19 46°; C5 on C12 equatorial; O18 on C17 axial; C3 on C17 equatorial; hydrogen bond O1-H···N24 1.93 Å    2.21
3          H25-O1-C2-C3 -78°; O1-C2-C3-C4 -178°; C4-C5-O6-C7 74°; C5-O6-C7-C8 -171°; C16-C17-O18-C19 48°; hydrogen bond O1-H···N24 1.94 Å                                                                5.58

OC[C@@H]1C[C@@H](Sc2ccnnc2)COC[C@@H]1O

conformer  shape                                                                                                                                                           relative energy (kcal/mol)
1          H18-O1-C2-C3 179°; O1-C2-C3-C4 66°; C4-C5-S6-C7 -75°; C5-S6-C7-C8 176°; C15-C16-O17-H33 179°; hydrogen bond O17-H···O1 2.06 Å                                   0.00
2          H18-O1-C2-C3 -174°; O1-C2-C3-C4 -173°; C4-C5-S6-C7 -163°; C5-S6-C7-C8 6°; C15-C16-O17-H33 -78°; hydrogen bond O17-H···O1 2.03 Å                                 1.37
3          H18-O1-C2-C3 178°; O1-C2-C3-C4 67°; C4-C5-S6-C7 47°; C5-S6-C7-C8 88°; C15-C16-O17-H33 180°; hydrogen bond O17-H···O1 2.06 Å                                     1.86
4          H18-O1-C2-C3 -29°; O1-C2-C3-C4 92°; C4-C5-S6-C7 -163°; C5-S6-C7-C8 12°; C15-C16-O17-H33 -72°; hydrogen bond O1-H···O14 1.82 Å; hydrogen bond O17-H···O1 2.03 Å  2.11
5          H18-O1-C2-C3 -178°; O1-C2-C3-C4 69°; C4-C5-S6-C7 -154°; C5-S6-C7-C8 7°; C15-C16-O17-H33 -175°; hydrogen bond O17-H···O1 1.99 Å                                  2.17

OC[C@@H]1C[C@@]2(/C=N/O)CCCC[C@]2(/N=N/c2ccncn2)S1

conformer  shape                                                                                                                                                                           relative energy (kcal/mol)
1          H23-O1-C2-C3 77°; O1-C2-C3-C4 -45°; C4-C5-C6-N7 32°; C6-N7-O8-H30 180°; C12-C13-N14-N15 -26°; C4 on C5 equatorial; C6 on C5 axial; N14 on C13 axial; S22 on C13 equatorial      0.00
2          H23-O1-C2-C3 -73°; O1-C2-C3-C4 177°; C4-C5-C6-N7 79°; C6-N7-O8-H30 -179°; C12-C13-N14-N15 -32°; C4 on C5 equatorial; C6 on C5 axial; N14 on C13 axial; S22 on C13 equatorial    0.39
3          H23-O1-C2-C3 -73°; O1-C2-C3-C4 176°; C4-C5-C6-N7 80°; C6-N7-O8-H30 -179°; C12-C13-N14-N15 -29°; C4 on C5 equatorial; C6 on C5 axial; N14 on C13 axial; S22 on C13 equatorial    0.57
4          H23-O1-C2-C3 -167°; O1-C2-C3-C4 -179°; C4-C5-C6-N7 60°; C6-N7-O8-H30 -179°; C12-C13-N14-N15 -29°; C4 on C5 equatorial; C6 on C5 axial; N14 on C13 axial; S22 on C13 equatorial  1.24